**Calculated conformers (gas phase, atoms numbered as in the SMILES, hydrogens last, from a machine-learned potential, ±0.1 kcal/mol)**

C=CC[C@H](Cl)C=O:

conformer,shape,relative energy (kcal/mol)
1,C1-C2-C3-C4 -117°; C2-C3-C4-Cl5 -65°; C3-C4-C6-O7 -11°,0.00
2,C1-C2-C3-C4 112°; C2-C3-C4-Cl5 -172°; C3-C4-C6-O7 0°,0.04
3,C1-C2-C3-C4 -116°; C2-C3-C4-Cl5 -178°; C3-C4-C6-O7 -118°,0.33
4,C1-C2-C3-C4 117°; C2-C3-C4-Cl5 64°; C3-C4-C6-O7 -90°,0.36
5,C1-C2-C3-C4 -115°; C2-C3-C4-Cl5 61°; C3-C4-C6-O7 -21°,0.44

C=CC[C@H](Cl)CC#N:

conformer,shape,relative energy (kcal/mol)
1,C1-C2-C3-C4 113°; C2-C3-C4-Cl5 65°; C3-C4-C6-C7 -59°,0.00
2,C1-C2-C3-C4 -113°; C2-C3-C4-Cl5 -176°; C3-C4-C6-C7 53°,0.49
3,C1-C2-C3-C4 -117°; C2-C3-C4-Cl5 -65°; C3-C4-C6-C7 -64°,0.67
4,C1-C2-C3-C4 103°; C2-C3-C4-Cl5 -179°; C3-C4-C6-C7 53°,1.27
5,C1-C2-C3-C4 -118°; C2-C3-C4-Cl5 -172°; C3-C4-C6-C7 -173°,1.29